Enthalpies of isomers of C5H8OS, calculated (isolated molecules, 298.15 K, from a machine-learned potential, ±1.4 kJ/mol)

isomer: enthalpy above the lowest of these (kJ/mol)
- C=CCC(=O)SC: 0
- CC(=O)C[C@H]1CS1: 8
- CCCC(S)=C=O: 39
- C=CCS/C=C\O: 72
- C=CS[C@H](O)C=C: 95
- C=COCC(=C)S: 109
- C=C(C)[C@H]1O[C@H]1S: 118
- C=CC(=C)[S@](C)=O: 134
- C=CC[C@H]1O[C@@H]1S: 135
- C=C[C@H]1O[C@@H]1SC: 136
- OCCC#CCS: 138
- S[C@H]1O[C@@H]1C1CC1: 157